## Geometry, computed (isolated molecules, Å, at the energy minimum)

36
C10H14BFN4O5S
H 3.8574 -0.7456 1.1384
O 6.2302 -0.1115 -0.8413
O -2.1013 -3.3192 1.1701
H -5.4112 0.6607 3.2867
C -3.7776 0.0890 1.2130
C 0.0395 -0.2386 -0.7759
B 4.9787 -0.3334 -0.3656
H 2.4136 0.6700 -0.2013
H 1.3572 0.2983 -2.3816
O -2.4422 -1.8430 2.7301
H -5.9423 1.2338 1.8703
F -2.6499 2.1424 -0.3624
N 2.4823 -0.2344 -0.6547
S 0.5374 -2.7536 0.3006
H -3.3318 1.8976 2.0841
H 1.7079 -2.1031 0.1800
C -1.9106 1.0273 -0.2138
C -1.6282 -1.1233 0.7105
O 4.7871 -0.5750 0.9597
C -0.4103 -1.2831 0.0587
H 0.7925 2.3130 -1.6157
C -0.7039 0.9395 -0.9018
H -0.4060 1.8603 -2.8222
O -4.6126 -0.7634 0.9819
C 1.3264 -0.3965 -1.5378
C -2.4080 0.0225 0.5932
H 6.8957 -0.1796 -0.1533
H 3.7694 -1.2820 -1.9067
H 1.3692 -1.4062 -1.9518
H 3.8726 0.4453 -2.1435
N -3.9912 1.1443 2.0265
N -2.1036 -2.1802 1.6067
C -0.2619 2.0893 -1.7663
C 3.7597 -0.3264 -1.3723
N -5.2486 1.3836 2.5951
H -0.8354 2.9816 -1.5376

Structure: Cc1c(F)c(C(=O)NN)c([N+](=O)[O-])c(S)c1CNCB(O)O

33
C13H17FO2
C 1.3524 -2.1057 2.5900
C -0.0520 1.3755 -1.9032
H -1.8662 -2.8880 1.8632
C 1.4723 -0.3955 -1.4795
H -0.6706 1.4845 -2.7933
H 0.8883 1.9052 -2.0415
H 2.8734 -1.6753 1.1452
C 0.0213 -2.4405 2.7570
H 0.9325 -2.4105 -1.9326
C 1.5339 -1.8783 -1.1986
H 1.9849 -1.9716 3.4547
C -0.3296 -2.4634 0.4012
C -0.7967 1.8887 -0.6762
H -1.9568 0.0824 -0.3742
C 1.0065 -2.1285 0.1930
C 0.0481 1.6982 0.5812
H -2.6712 1.5315 0.3377
H -1.6436 3.5392 -1.8098
C -0.8341 -2.6248 1.6865
C -1.0548 3.3758 -0.9056
H 1.0172 2.1881 0.4835
O 0.2178 -0.0339 -1.7953
F -0.4568 -2.5961 4.0027
H -0.4686 2.1236 1.4424
H -0.1183 3.9267 -1.0026
H -0.9857 -2.5928 -0.4490
H 2.5720 -2.1888 -1.2814
O 2.4052 0.3590 -1.3834
H -1.6074 3.7956 -0.0650
H 0.2193 0.6409 0.7880
C -2.1228 1.1488 -0.5238
C 1.8383 -1.9498 1.2974
H -2.7480 1.2797 -1.4088

Structure: CC(C)(C)COC(=O)Cc1ccc(F)cc1

22
C7H13ClO
C 0.9177 0.1541 0.8049
C -1.3272 -0.5387 0.0686
H 2.0487 0.4017 -3.1019
Cl -1.5642 2.0797 0.7841
H 0.4922 -1.6124 -0.3696
H 1.8628 -0.3261 1.0495
C 0.4266 0.0443 -1.7075
H -3.2665 0.1472 1.7461
C 0.1650 -0.5705 -0.3381
H 0.0808 1.0812 -1.6964
C -1.4031 0.3340 1.3196
H 2.2536 -1.0435 -2.1143
O -2.4271 0.0400 2.2015
C 1.8938 -0.0137 -2.1074
H -0.1760 -0.4805 -2.4528
C -0.0517 0.1604 1.9812
H 1.1357 1.1807 0.5065
H 0.1424 0.9268 2.7269
H -0.0728 -0.8131 2.4764
H -1.9742 -0.1707 -0.7259
H -1.6721 -1.5312 0.3611
H 2.5154 0.5503 -1.4123

Structure: CC[C@H]1CC[C@@](O)(Cl)C1

27
C8H14N2O2Si
N -0.7753 1.4778 1.0273
H 1.1415 -2.8120 1.9411
H 2.0330 -3.3208 -1.4856
Si 1.7189 -1.3727 0.0116
H 2.8632 -2.9324 1.5634
H 2.2369 -1.5153 2.4144
C -0.9379 -0.0960 -0.4716
H 0.3386 -3.1499 -1.0324
H 4.1051 -1.0842 -0.6003
H 1.0361 -2.0928 -2.2620
C -3.1018 3.0085 0.0153
H -0.9302 2.3184 1.5569
C 2.0196 -2.2438 1.6326
C 3.2427 -0.4242 -0.4945
H 3.4805 0.3304 0.2558
H -1.2986 -0.7380 -1.2571
O -4.0594 3.5369 -0.7635
H -3.2472 1.2910 -1.2322
O -2.4844 3.6608 0.8189
H 3.0879 0.0879 -1.4448
C -2.9583 1.5271 -0.2114
C -1.5971 0.9841 0.0747
C 1.2353 -2.5964 -1.3148
N 0.3804 0.8038 1.1267
H -3.7034 1.0585 0.4389
H -4.1251 4.4705 -0.5238
C 0.2988 -0.1773 0.2165

Structure: C[Si](C)(C)c1cc(CC(=O)O)[nH]n1